**Computed electron affinities of radicals (gas phase, 298.15 K, ±2 kJ/mol)**

radical          anion             electron affinity (kJ/mol)
CCCC([CH]C=O)CN  CCCC([CH-]C=O)CN  198.1